Geometry, computed (gas phase, Å, at the energy minimum)

CN(C)c1cccc(C(=O)N[C@@]2(CO)C[C@@H]3N[C@@]34CCCC[C@@H]24)c1, C19H27N3O2:

51
C19H27N3O2
H 1.228 4.596 -0.532
C -1.837 0.215 -2.622
H -1.363 3.960 -3.864
H 3.384 -4.817 2.534
N -1.406 3.091 -3.341
C 0.503 -2.454 1.486
H 2.787 2.330 -1.851
H -1.995 0.862 -3.478
N -1.200 0.210 -0.279
H 1.343 -2.484 0.810
C -0.574 -1.655 1.121
C -1.275 1.060 -1.468
H 3.039 -3.310 1.701
H 0.376 5.075 -2.790
C 1.377 -4.971 4.070
H 2.323 -5.473 4.255
C -0.280 3.089 -2.385
C -0.679 -3.140 3.463
H -1.929 4.428 -1.661
C -0.442 -0.908 -0.173
C 1.756 4.160 -1.385
C -1.716 -1.596 1.918
H 2.909 2.802 -0.164
C 0.486 -3.196 2.677
H 0.500 2.300 0.164
H -1.701 0.507 0.539
H 2.602 4.811 -1.607
H -1.109 -0.557 -2.874
C 1.042 1.862 -0.681
H -0.755 -3.717 4.371
H -2.641 -2.340 3.702
O 0.314 -1.284 -1.059
C 2.227 2.760 -1.015
C -1.754 -2.351 3.083
C -1.641 3.417 -1.915
H 2.199 -4.791 1.214
H 0.637 -5.720 3.763
H -3.237 2.017 -1.403
C -2.205 2.252 -1.145
H 1.389 0.878 -0.369
C 2.595 -4.232 2.070
O -3.095 -0.356 -2.299
H -2.942 -1.040 -1.644
H -2.161 2.486 -0.077
H 1.051 -4.530 5.011
C 0.817 4.097 -2.584
H 1.391 3.811 -3.472
H -2.582 -1.019 1.622
H 0.573 1.108 -2.641
N 1.584 -3.947 3.068
C 0.087 1.707 -1.867

Rotational constants (GHz): 0.480, 0.119, 0.106

CN(C)c1cccc(C(=O)N[C@@]2(CO)C[C@@H]3N[C@@]34CCCC[C@H]24)c1, C19H27N3O2:

51
C19H27N3O2
H 0.949 -1.938 -3.851
C -2.292 0.502 0.655
H 3.938 -1.894 -3.211
N -0.164 -0.640 0.659
O 3.060 -2.258 1.255
H -4.034 4.393 3.475
C 1.968 -1.386 1.325
H -0.071 -0.213 1.565
C 1.844 -2.356 -3.384
N 2.492 -3.396 -1.135
C -4.545 1.198 1.043
N -2.260 3.615 2.671
C -2.720 2.527 1.939
C -0.867 3.980 2.527
C -3.656 0.293 0.482
H -5.610 1.054 0.921
C 0.897 -1.552 0.234
H 2.313 -0.345 1.298
H 1.468 -1.541 2.289
C -1.827 1.608 1.363
H -0.594 4.215 1.491
C -4.095 2.300 1.757
C 1.014 -3.577 -1.134
H 3.714 0.552 -3.021
C -1.355 -0.485 0.028
H 0.686 -3.597 1.007
H 0.518 -0.724 -1.698
H 0.615 -4.466 -1.601
H -0.220 3.177 2.878
H -3.549 5.143 1.944
H -0.763 1.779 1.430
C 2.837 -0.077 -2.869
O -1.660 -1.105 -0.982
H -0.670 4.852 3.144
H 3.030 -2.734 0.398
C 2.572 -0.254 -1.370
H -0.688 -3.033 0.030
C 1.376 -1.178 -1.196
C 0.395 -3.024 0.126
H 3.191 -1.238 -4.658
C -3.179 4.714 2.883
H 2.030 -3.332 -3.839
C 1.615 -2.483 -1.910
H -3.992 -0.558 -0.092
H 2.386 0.718 -0.908
H 1.988 0.448 -3.318
H -2.667 5.492 3.443
H -4.820 2.985 2.166
H 2.917 -4.063 -1.771
C 3.034 -1.412 -3.593
H 3.451 -0.686 -0.885

Rotational constants (GHz): 0.471, 0.118, 0.113

CN(C)c1cccc([C@@H](O)C[C@](C)(Cl)c2nnsn2)c1, C13H17ClN4OS:

37
C13H17ClN4OS
H 0.064 -2.139 2.992
C 0.289 2.054 0.229
C -0.625 -1.899 -3.506
C 1.435 -1.933 -2.154
C -0.068 -1.148 0.083
H 0.998 -1.287 0.184
H 1.822 -2.373 -3.068
H 1.809 -2.525 -1.319
H -0.764 0.078 3.166
H 1.828 0.391 1.612
S -0.709 2.076 -1.892
H -2.691 -0.030 1.925
C 1.045 0.785 2.264
N 1.296 1.683 -0.628
H -0.871 -0.870 -3.794
C -2.802 -0.756 -0.102
N 0.887 1.652 -1.856
C -0.035 -0.277 2.434
H 2.646 2.779 1.345
Cl -0.794 2.771 2.597
H -1.538 -2.492 -3.547
H 1.997 3.247 2.932
H 1.487 4.115 1.475
C -0.774 -0.637 1.170
C 0.627 2.144 1.698
C -2.106 -1.249 -1.193
H 0.064 -2.307 -4.240
O 0.675 -1.399 2.963
H 1.491 0.954 3.245
N -0.881 2.322 -0.307
H 1.823 -0.913 -2.062
C -2.148 -0.444 1.086
H -2.646 -1.467 -2.102
C -0.715 -1.466 -1.121
N -0.013 -1.981 -2.197
C 1.767 3.143 1.875
H -3.869 -0.602 -0.186

Rotational constants (GHz): 0.438, 0.262, 0.225

CN(C)c1cccc(CC(=O)c2ccccc2)c1, C16H17NO:

35
C16H17NO
O 0.915 -2.072 2.211
H -0.154 4.104 -0.599
H 2.965 -2.469 0.954
H -1.535 -2.065 2.064
C -1.165 1.846 0.592
C 3.276 -2.683 -1.168
C -1.152 -1.938 1.053
H 1.032 3.696 2.264
H -3.491 0.989 -1.731
H 4.345 -2.815 -1.086
C 0.522 -2.345 -1.380
C -2.464 -0.416 -0.479
C 0.351 -2.120 1.135
H 1.449 2.243 1.335
C -0.596 4.196 0.401
H -0.544 -2.196 -1.476
H 3.260 -2.854 -3.309
C 1.289 -2.535 -2.524
C -2.758 0.860 -0.947
C -2.119 1.978 -0.433
H -1.596 -2.705 0.418
H -0.129 0.399 1.819
N -0.547 2.957 1.148
H 0.813 -2.547 -3.495
C -0.868 0.551 1.046
H -1.623 4.539 0.291
H 0.453 2.127 2.795
C 0.661 2.736 1.918
C 2.664 -2.706 -2.419
C 2.512 -2.491 -0.027
H -2.967 -1.282 -0.890
H -0.052 4.957 0.953
H -2.367 2.949 -0.831
C -1.510 -0.567 0.521
C 1.128 -2.322 -0.124

Rotational constants (GHz): 0.642, 0.252, 0.242

CN(C)c1cccc(C[C@@]23OCCOC[C@H]2NCO3)c1, C15H22N2O3:

42
C15H22N2O3
H -4.269 1.963 0.861
C -2.478 2.872 1.685
C 2.174 -1.135 -0.871
H 4.628 -2.044 -1.727
H 1.091 0.306 -3.751
C 3.903 -2.771 -1.343
C 1.494 -0.296 0.026
C 1.190 0.133 -2.688
C -2.339 0.131 0.449
C 0.645 0.717 -0.420
H -2.108 0.651 -1.630
H 2.531 -1.495 -2.977
H 2.559 -2.152 1.648
H -3.783 0.436 -1.103
N -1.825 -1.215 0.249
C 2.012 -0.894 -2.247
H 4.443 -3.567 -0.837
H -3.182 0.040 1.140
H -1.085 -1.179 -0.446
H -1.991 -1.822 2.235
H 3.380 -3.214 -2.188
H 4.002 -1.236 1.185
H 0.557 1.898 1.367
C -1.230 -1.465 1.539
O -1.880 1.705 2.227
C -3.479 2.658 0.559
H -3.001 3.332 2.524
H -0.495 2.442 0.055
H -3.943 3.622 0.349
N 2.962 -2.185 -0.411
C 3.408 -2.132 0.967
H -0.128 1.744 -2.142
H 1.599 -0.428 1.091
H -0.412 -2.179 1.472
H -1.715 3.575 1.339
C -0.111 1.566 0.570
O -2.868 2.237 -0.651
C 0.502 0.939 -1.788
C -1.258 0.842 1.292
C -2.803 0.829 -0.813
H 4.013 -3.011 1.170
O -0.708 -0.218 2.037

Rotational constants (GHz): 0.723, 0.222, 0.199

CN(C)c1cccc(CCO)c1B(O)O, C10H16BNO3:

31
C10H16BNO3
H -2.230 -1.188 0.183
C 0.898 2.215 -1.078
C -2.788 -0.262 0.286
O 1.416 -2.550 -1.540
O 0.263 -2.640 1.014
H -1.099 -0.282 2.509
H 0.667 -2.744 0.141
N -1.951 0.795 0.853
H -3.174 0.026 -0.700
C 0.261 -0.117 0.372
C -0.364 2.075 -0.509
O -0.732 -1.172 2.488
H -3.114 2.387 0.033
H 3.587 -0.491 -0.004
H 0.798 -1.892 -1.872
C 1.532 0.052 -0.206
C -2.723 2.017 0.990
H -2.113 2.794 1.446
C 2.663 -1.891 -1.317
H 2.829 1.330 -1.346
H 2.489 -1.599 0.803
H -3.571 1.813 1.641
C -0.683 0.928 0.215
H -1.088 2.865 -0.633
B -0.075 -1.362 1.311
H 1.141 3.111 -1.632
C 1.838 1.212 -0.926
H 2.936 -1.312 -2.201
C 2.619 -0.988 -0.088
H 3.397 -2.682 -1.184
H -3.628 -0.448 0.952

Rotational constants (GHz): 0.845, 0.511, 0.374